Calculated bond strengths (gas phase, 298.15 K, ±0.5 kcal/mol):

COC(CC(=O)O)OC

| bond | radicals formed | bond dissociation enthalpy (kcal/mol) |
| --- | --- | --- |
| O-H | COC(CC([O])=O)OC + [H] | 109.9 |
| C-O | COC(C[C]=O)OC + [OH] | 109.8 |
| C-H | COC([CH]C(=O)O)OC + [H] | 97.4 |
| C-H | CO[C](CC(=O)O)OC + [H] | 97.0 |
| C-H | [CH2]OC(CC(=O)O)OC + [H] | 96.9 |
| C-C | [CH2]C(OC)OC + O=[C]O | 93.3 |
| C-O | C[O] + CO[CH]CC(=O)O | 88.7 |
| C-C | CO[CH]OC + [CH2]C(=O)O | 84.6 |
| C-O | [CH3] + COC([O])CC(=O)O | 83.2 |

NC(=O)c1nnn[nH]1

| bond | radicals formed | bond dissociation enthalpy (kcal/mol) |
| --- | --- | --- |
| N-H | [NH]C(=O)c1nnn[nH]1 + [H] | 118.1 |
| N-H | NC(=O)C1=NN=N[N]1 + [H] | 116.7 |
| C-C | N[C]=O + [c]1nnn[nH]1 | 112.1 |
| C-N | [NH2] + O=[C]c1nnn[nH]1 | 107.8 |

O=COCc1ccncc1

| bond | radicals formed | bond dissociation enthalpy (kcal/mol) |
| --- | --- | --- |
| C-H | O=COCc1[c]cncc1 + [H] | 113.4 |
| C-H | O=COCc1c[c]ncc1 + [H] | 107.4 |
| C-C | [CH2]OC=O + [c]1ccncc1 | 100.8 |
| C-H | O=[C]OCc1ccncc1 + [H] | 99.3 |
| C-O | [CH]=O + [O]Cc1ccncc1 | 99.2 |
| C-H | O=CO[CH]c1ccncc1 + [H] | 90.3 |
| C-O | [O]C=O + [CH2]c1ccncc1 | 78.7 |

C=CC(CF)CC(C=C)C(C)(C)C

| bond | radicals formed | bond dissociation enthalpy (kcal/mol) |
| --- | --- | --- |
| C-F | [CH2]C(C=C)CC(C=C)C(C)(C)C + [F] | 113.5 |
| C-H | [CH]=CC(CF)CC(C=C)C(C)(C)C + [H] | 111.3 |
| C-H | [CH]=CC(CC(C=C)CF)C(C)(C)C + [H] | 111.1 |
| C-H | C=[C]C(CF)CC(C=C)C(C)(C)C + [H] | 108.0 |
| C-H | C=[C]C(CC(C=C)CF)C(C)(C)C + [H] | 107.2 |
| C-H | [CH2]C(C)(C)C(C=C)CC(C=C)CF + [H] | 101.7 |
| C-C | [CH]=C + C=CC(C[CH]CF)C(C)(C)C | 100.5 |
| C-H | C=CC([CH]F)CC(C=C)C(C)(C)C + [H] | 100.2 |
| C-H | C=CC([CH]C(C=C)C(C)(C)C)CF + [H] | 98.8 |
| C-C | C=CC(CF)C[CH]C(C)(C)C + [CH]=C | 98.5 |
| C-C | C=CC(CF)CC(C=C)[C](C)C + [CH3] | 86.5 |
| C-H | C=C[C](CC(C=C)CF)C(C)(C)C + [H] | 85.4 |
| C-H | C=C[C](CF)CC(C=C)C(C)(C)C + [H] | 84.1 |
| C-C | C=C[CH]CC(C=C)C(C)(C)C + [CH2]F | 77.3 |
| C-C | C=C[CH]CF + [CH2]C(C=C)C(C)(C)C | 75.3 |
| C-C | [CH2]C(C=C)CF + C=C[CH]C(C)(C)C | 73.9 |
| C-C | C=C[CH]CC(C=C)CF + C[C](C)C | 70.7 |